Computed conformers of COc1cc(N)nc(-c2ccccc2)c1 (isolated molecules, atoms numbered as in the SMILES, hydrogens last, from a machine-learned potential, ±0.1 kcal/mol)

| conformer | shape | ΔE (kcal/mol) |
| --- | --- | --- |
| 1 | C1-O2-C3-C4 2°; C4-C5-N6-H20 29°; N7-C8-C9-C10 155° | 0.00 |
| 2 | C1-O2-C3-C4 0°; C4-C5-N6-H20 -166°; N7-C8-C9-C10 154° | 0.11 |
| 3 | C1-O2-C3-C4 -179°; C4-C5-N6-H20 -162°; N7-C8-C9-C10 27° | 0.12 |